Reaction enthalpies from bond strengths, computed (isolated molecules, 298.15 K, bond dissociation enthalpies in kcal/mol, ±0.5 kcal/mol)

C=CCC#CCCN + Br (hydrogen bromide) -> NCCBr + C#CCC=C (allylacetylene)
Broken: C-C in C=CCC#CCCN 125.9, Br-H in Br (hydrogen bromide) 87.2
Formed: C-Br in NCCBr 72.3, C-H in C#CCC=C (allylacetylene) 133.4
ΔH = 213.1 - 205.7 = 7.4 kcal/mol

C=CCC#CCF + N (ammonia) -> NF + C=CCC#CC
Broken: F-C in C=CCC#CCF 97.8, N-H in N (ammonia) 107.2
Formed: F-N in NF 69.7, C-H in C=CCC#CC 90.9
ΔH = 205.0 - 160.6 = 44.4 kcal/mol

C=CCC#CCN + BrBr (bromine) -> C=CBr + NCC#CCBr
Broken: C-C in C=CCC#CCN 88.8, Br-Br in BrBr (bromine) 46.0
Formed: C-Br in C=CBr 79.8, C-Br in NCC#CCBr 56.9
ΔH = 134.8 - 136.7 = -1.9 kcal/mol